Tautomers, calculated (gas phase, 298.15 K, from a machine-learned potential, ±0.6 kcal/mol):

| tautomer A | tautomer B | ΔH (A to B) (kcal/mol) | ΔG (A to B) (kcal/mol) | B at equilibrium (%) |
| --- | --- | --- | --- | --- |
| C1CC2COC(Nc3nn[nH]n3)C2CCS1 | C1CC2COC(Nc3nnn[nH]3)C2CCS1 | -1.2 | -1.1 | 86 |
| C1CC2COC(Nc3nn[nH]n3)C2CCS1 | C1CC2COC(N=c3nn[nH][nH]3)C2CCS1 | 28.2 | 28.0 | <1 |
| C1CC2COC(Nc3nn[nH]n3)C2CCS1 | C1CC2COC(N=c3[nH]nn[nH]3)C2CCS1 | 9.0 | 8.8 | <1 |
| C1CC2c3n[nH]nc3CC12 | C1CC2c3[nH]nnc3CC12 | 4.5 | 4.5 | <1 |
| C1CC2c3n[nH]nc3CC12 | C1CC2c3nn[nH]c3CC12 | 4.5 | 4.5 | <1 |
| C1CCC(CNc2nnno2)CC1 | C1CCC(CN=c2[nH]nno2)CC1 | 13.6 | 13.1 | <1 |
| C1CCC(CNc2nnno2)CC1 | C1CCC(CN=c2nn[nH]o2)CC1 | 31.6 | 31.7 | <1 |